Computed conformers (isolated molecules, atoms numbered as in the SMILES, hydrogens last, ±0.1 kcal/mol):

Br[C@@H]1CC[C@H]2CCSC[C@H]2N1:

conformer	shape	relative energy (kcal/mol)
1	Br1 on C2 axial; C6 on C5 axial; C9 on C10 equatorial; C4 on C5 equatorial; N11 on C10 axial	0.00
2	Br1 on C2 axial; C6 on C5 axial; C9 on C10 equatorial; C4 on C5 equatorial; N11 on C10 axial	4.32
3	differs in other angles	5.62
4	differs in other angles	7.13

CN(C)COCP(C)C:

conformer	shape	relative energy (kcal/mol)
1	C1-N2-C4-O5 64°; N2-C4-O5-C6 180°; C4-O5-C6-P7 180°; O5-C6-P7-C8 -51°	0.00
2	C1-N2-C4-O5 -67°; N2-C4-O5-C6 -68°; C4-O5-C6-P7 174°; O5-C6-P7-C8 -52°	0.40
3	C1-N2-C4-O5 -64°; N2-C4-O5-C6 -180°; C4-O5-C6-P7 179°; O5-C6-P7-C8 -72°	1.48
4	C1-N2-C4-O5 -64°; N2-C4-O5-C6 178°; C4-O5-C6-P7 -78°; O5-C6-P7-C8 -73°	1.48
5	C1-N2-C4-O5 64°; N2-C4-O5-C6 179°; C4-O5-C6-P7 117°; O5-C6-P7-C8 51°	1.48

CS(=O)(=O)[C@@]1(OC(=O)[C@H]2CCCCS2)CCc2nncnc21:

conformer	shape	relative energy (kcal/mol)
1	C1-S2-C5-O6 53°; S2-C5-O6-C7 -169°; C5-O6-C7-O8 -7°; O6-C7-C9-C10 175°; C7 on C9 equatorial	0.00
2	C1-S2-C5-O6 -51°; S2-C5-O6-C7 -167°; C5-O6-C7-O8 -5°; O6-C7-C9-C10 -72°; C7 on C9 equatorial	3.18
3	C1-S2-C5-O6 53°; S2-C5-O6-C7 -170°; C5-O6-C7-O8 -6°; O6-C7-C9-C10 178°	4.29
4	C1-S2-C5-O6 55°; S2-C5-O6-C7 -174°; C5-O6-C7-O8 0°; O6-C7-C9-C10 84°	5.31

CC#CCO[SiH2]Cl:

conformer	shape	relative energy (kcal/mol)
1	C3-C4-O5-Si6 48°; C4-O5-Si6-Cl7 52°	0.00
2	C3-C4-O5-Si6 -49°; C4-O5-Si6-Cl7 -52°	0.02
3	C3-C4-O5-Si6 75°; C4-O5-Si6-Cl7 -80°	1.09
4	C3-C4-O5-Si6 -178°; C4-O5-Si6-Cl7 -61°	1.33
5	C3-C4-O5-Si6 45°; C4-O5-Si6-Cl7 158°	1.99

CC(=O)OCOC(=O)[C@@H](N)S(C)(=O)=O:

conformer	shape	relative energy (kcal/mol)
1	C1-C2-O4-C5 -171°; C2-O4-C5-O6 74°; O4-C5-O6-C7 75°; C5-O6-C7-O8 13°; O6-C7-C9-N10 -20°	0.00
2	C1-C2-O4-C5 -179°; C2-O4-C5-O6 -82°; O4-C5-O6-C7 -176°; C5-O6-C7-O8 -3°; O6-C7-C9-N10 168°	2.58
3	C1-C2-O4-C5 -171°; C2-O4-C5-O6 71°; O4-C5-O6-C7 72°; C5-O6-C7-O8 15°; O6-C7-C9-N10 -69°	2.82
4	C1-C2-O4-C5 -178°; C2-O4-C5-O6 76°; O4-C5-O6-C7 78°; C5-O6-C7-O8 6°; O6-C7-C9-N10 65°	4.30

COC(=O)C[C@@](N)(C#N)c1ccc(C)cc1:

conformer	shape	relative energy (kcal/mol)
1	C1-O2-C3-O4 3°; O2-C3-C5-C6 38°; C3-C5-C6-N7 -74°; C5-C6-N7-H22 -178°; C5-C6-C10-C11 78°	0.00
2	C1-O2-C3-O4 -1°; O2-C3-C5-C6 141°; C3-C5-C6-N7 68°; C5-C6-N7-H22 -175°; C5-C6-C10-C11 -77°; hydrogen bond N7-H···O4 2.13 Å	0.34
3	C1-O2-C3-O4 1°; O2-C3-C5-C6 -170°; C3-C5-C6-N7 -180°; C5-C6-N7-H22 -177°; C5-C6-C10-C11 -107°	0.65
4	C1-O2-C3-O4 3°; O2-C3-C5-C6 57°; C3-C5-C6-N7 166°; C5-C6-N7-H22 -180°; C5-C6-C10-C11 -103°	0.84
5	C1-O2-C3-O4 1°; O2-C3-C5-C6 131°; C3-C5-C6-N7 67°; C5-C6-N7-H22 71°; C5-C6-C10-C11 120°; hydrogen bond N7-H···O4 2.16 Å	1.30